Bonds broken and formed (calculated, gas phase, 298.15 K, bond dissociation enthalpies in kJ/mol, machine-learned potential, ±2 kJ/mol)

O=C(S)COc1ccccc1 + Br → BrCOc1ccccc1 + O=CS
Broken: C-C in O=C(S)COc1ccccc1 323.5, Br-H in Br 364.7
Formed: C-Br in BrCOc1ccccc1 286.0, C-H in O=CS 362.1
ΔH = 688.2 - 648.1 = 40.1 kJ/mol

O=C(S)Cc1cccs1 + F → O=C(F)Cc1cccs1 + S
Broken: C-S in O=C(S)Cc1cccs1 311.5, F-H in F 570.3
Formed: C-F in O=C(F)Cc1cccs1 505.3, S-H in S 380.5
ΔH = 881.8 - 885.8 = -4.0 kJ/mol